## Computed conformers (isolated molecules, atoms numbered as in the SMILES, hydrogens last, ±0.4 kJ/mol)

### OCc1nncnc1OC[C@H]1CN[C@@H]2SCC[C@@H]2C1

conformer,shape,relative energy (kJ/mol)
1,H20-O1-C2-C3 0°; O1-C2-C3-N4 -1°; N7-C8-O9-C10 2°; C8-O9-C10-C11 82°; O9-C10-C11-C12 62°; C10 on C11 equatorial; S15 on C14 equatorial; C17 on C18 axial; hydrogen bond O1-H···N4 2.02 Å,0.00
2,H20-O1-C2-C3 66°; O1-C2-C3-N4 123°; N7-C8-O9-C10 0°; C8-O9-C10-C11 -177°; O9-C10-C11-C12 65°; C10 on C11 equatorial; S15 on C14 equatorial; C17 on C18 axial,7.88
3,H20-O1-C2-C3 1°; O1-C2-C3-N4 0°; N7-C8-O9-C10 0°; C8-O9-C10-C11 178°; O9-C10-C11-C12 -179°; C10 on C11 axial; S15 on C14 axial; C17 on C18 equatorial; hydrogen bond O1-H···N4 2.02 Å,8.15
4,H20-O1-C2-C3 174°; O1-C2-C3-N4 109°; N7-C8-O9-C10 -10°; C8-O9-C10-C11 -79°; O9-C10-C11-C12 -178°; C10 on C11 equatorial; S15 on C14 equatorial; C17 on C18 axial,15.37
5,H20-O1-C2-C3 -65°; O1-C2-C3-N4 -122°; N7-C8-O9-C10 -5°; C8-O9-C10-C11 -80°; O9-C10-C11-C12 -175°; C10 on C11 axial; S15 on C14 axial; C17 on C18 equatorial,17.92

### OCc1nncs1

conformer,shape,relative energy (kJ/mol)
1,H8-O1-C2-C3 -2°; O1-C2-C3-N4 2°; hydrogen bond O1-H···N4 2.08 Å,0.00
2,H8-O1-C2-C3 -174°; O1-C2-C3-N4 -159°,4.10
3,H8-O1-C2-C3 -73°; O1-C2-C3-N4 -112°,9.24

### OCc1nnoc1B(O)O

conformer,shape,relative energy (kJ/mol)
1,H11-O1-C2-C3 68°; O1-C2-C3-N4 -136°; O6-C7-B8-O9 167°; C7-B8-O9-H14 -5°; C7-B8-O10-H15 180°; hydrogen bond O9-H···O1 1.84 Å,0.00
2,H11-O1-C2-C3 69°; O1-C2-C3-N4 -141°; O6-C7-B8-O9 -10°; C7-B8-O9-H14 1°; C7-B8-O10-H15 -5°; hydrogen bond O10-H···O1 1.87 Å,2.85
3,H11-O1-C2-C3 -179°; O1-C2-C3-N4 -146°; O6-C7-B8-O9 169°; C7-B8-O9-H14 -5°; C7-B8-O10-H15 179°; hydrogen bond O9-H···O1 1.80 Å,2.91
4,H11-O1-C2-C3 -67°; O1-C2-C3-N4 -123°; O6-C7-B8-O9 176°; C7-B8-O9-H14 179°; C7-B8-O10-H15 179°; hydrogen bond O1-H···O9 2.08 Å,25.40
5,H11-O1-C2-C3 57°; O1-C2-C3-N4 -61°; O6-C7-B8-O9 -178°; C7-B8-O9-H14 -178°; C7-B8-O10-H15 180°,26.02

### OCc1nnsn1

conformer,shape,relative energy (kJ/mol)
1,H8-O1-C2-C3 49°; O1-C2-C3-N4 -40°,0.00
2,H8-O1-C2-C3 178°; O1-C2-C3-N4 -88°,9.60

### OCc1nonc1CCCF

conformer,shape,relative energy (kJ/mol)
1,H12-O1-C2-C3 -76°; O1-C2-C3-N4 -102°; N6-C7-C8-C9 73°; C7-C8-C9-C10 62°; C8-C9-C10-F11 59°,0.00
2,H12-O1-C2-C3 45°; O1-C2-C3-N4 -122°; N6-C7-C8-C9 108°; C7-C8-C9-C10 -46°; C8-C9-C10-F11 77°,4.75
3,H12-O1-C2-C3 68°; O1-C2-C3-N4 -104°; N6-C7-C8-C9 102°; C7-C8-C9-C10 -70°; C8-C9-C10-F11 -65°,4.85
4,H12-O1-C2-C3 -67°; O1-C2-C3-N4 110°; N6-C7-C8-C9 -97°; C7-C8-C9-C10 -179°; C8-C9-C10-F11 -61°,4.93
5,H12-O1-C2-C3 -170°; O1-C2-C3-N4 -123°; N6-C7-C8-C9 -77°; C7-C8-C9-C10 -59°; C8-C9-C10-F11 -57°,6.06

### OCc1ocnc1OC(F)(F)F

conformer,shape,relative energy (kJ/mol)
1,H13-O1-C2-C3 -65°; O1-C2-C3-O4 -76°; N6-C7-O8-C9 95°; C7-O8-C9-F10 -177°,0.00
2,H13-O1-C2-C3 64°; O1-C2-C3-O4 -68°; N6-C7-O8-C9 50°; C7-O8-C9-F10 -77°,5.98
3,H13-O1-C2-C3 62°; O1-C2-C3-O4 71°; N6-C7-O8-C9 0°; C7-O8-C9-F10 -61°,6.58
4,H13-O1-C2-C3 -73°; O1-C2-C3-O4 -153°; N6-C7-O8-C9 -99°; C7-O8-C9-F10 -68°,8.94
5,H13-O1-C2-C3 -66°; O1-C2-C3-O4 -172°; N6-C7-O8-C9 -90°; C7-O8-C9-F10 54°,9.12